Calculated reaction enthalpies from bond strengths (isolated molecules, 298.15 K, bond dissociation enthalpies in kcal/mol, machine-learned potential, ±0.5 kcal/mol)

O=[N+]([O-])OCCO + C -> CCO + CO[N+](=O)[O-]; broken C-C in O=[N+]([O-])OCCO 87.4, C-H in C 104.7; formed C-C in CCO 87.0, C-H in CO[N+](=O)[O-] 100.2; ΔH 192.1 - 187.2 = 4.9 kcal/mol